Spiral of single atoms of F, F28, computed

Start (Å):
F -1.20 -0.09 -0.03
F -0.95 -1.27 -0.13
F 0.16 -1.79 0.08
F 1.31 -1.53 0.04
F 2.24 -0.77 0.02
F 2.44 0.52 0.04
F 2.04 1.69 0.09
F 1.20 2.63 -0.11
F 0.03 2.98 0.15
F -1.26 2.86 0.01
F -2.36 2.40 0.09
F -3.07 1.49 -0.01
F -3.50 0.25 -0.06
F -3.63 -1.01 -0.03
F -3.20 -2.11 -0.01
F -2.40 -3.03 0.06
F -1.34 -3.86 0.06
F -0.23 -4.07 -0.02
F 1.15 -4.15 -0.02
F 2.31 -3.69 0.10
F 3.40 -3.18 0.08
F 4.13 -2.07 0.06
F 4.59 -1.06 -0.02
F 4.77 0.17 0.03
F 4.63 1.49 0.05
F 4.23 2.68 0.01
F 3.60 3.54 -0.07
F 2.76 4.67 0.03

Relaxed: 13 F2 (fluorine) and 2 F
Energy released: 13347 kJ/mol, ±2%

Relaxed positions (Å):
F (-2.93, -0.89, -0.46); F (-2.44, -2.21, -0.48); F (0.28, -2.73, -0.11); F (1.59, -3.21, 0.04); F (3.27, -1.05, -0.40); F (4.21, -0.01, -0.55); F (3.12, 2.53, -0.44); F (2.70, 3.88, -0.38); F (0.04, 4.72, -0.10); F (-1.17, 5.46, -0.05); F (-3.49, 3.86, 0.26); F (-4.79, 3.31, 0.24); F (-5.64, 0.65, 0.04); F (-6.59, -0.38, -0.14); F (-5.38, -2.90, 0.01); F (-4.74, -4.16, 0.05); F (-2.53, -5.95, 0.06); F (-1.58, -4.91, -0.00); F (0.96, -6.28, 0.15); F (3.48, -5.18, 0.99); F (4.63, -5.67, 0.32); F (5.83, -3.14, 0.40); F (6.36, -1.84, 0.55); F (6.80, 1.03, 0.93); F (6.31, 1.78, -0.17); F (5.64, 4.51, -0.00); F (5.28, 5.83, -0.34); F (2.65, 6.65, 0.08)


Spiral of single atoms of Si, Si29

Start (Å):
Si -0.41 0.98 -0.05
Si -1.79 -0.03 0.02
Si -1.33 -1.78 -0.10
Si 0.12 -2.59 -0.07
Si 1.96 -2.39 -0.09
Si 3.16 -1.04 0.03
Si 3.45 0.69 -0.01
Si 2.89 2.41 0.03
Si 1.70 3.62 0.13
Si 0.06 4.13 -0.05
Si -1.72 4.18 0.03
Si -3.37 3.31 0.00
Si -4.41 2.09 0.05
Si -5.22 0.34 0.05
Si -4.99 -1.45 -0.01
Si -4.46 -3.11 0.06
Si -3.36 -4.29 0.04
Si -1.97 -5.43 0.03
Si -0.38 -5.97 -0.04
Si 1.62 -5.97 -0.06
Si 3.20 -5.36 -0.05
Si 4.61 -4.31 0.06
Si 5.84 -3.09 0.17
Si 6.58 -1.51 -0.09
Si 6.67 0.24 -0.04
Si 6.70 2.09 0.02
Si 6.19 3.71 -0.09
Si 5.15 5.18 0.01
Si 3.77 6.52 -0.07

Relaxed: Si29
Energy released: 2172 kcal/mol, ±2%